Isomers (calculated, isolated molecules, 298.15 K, from a machine-learned potential, ±1.7 kJ/mol)

C18H32N4O2:

| isomer | ΔH relative to the lowest isomer listed (kJ/mol) |
| --- | --- |
| CO[C@H]1CCOC[C@@H]2CCNC[C@]21[C@@H](C)CCCCc1cnn[nH]1 | 0.0 |
| CO[C@H]1CCOC[C@H]2CCNC[C@@]21[C@H](C)CCCCc1cnn[nH]1 | 6.0 |
| CO[C@H]1CCOC[C@H]2CCNC[C@@]21[C@@H](C)CCCCc1cnn[nH]1 | 29.0 |
| CO[C@H]1CCOC[C@H]2CCNC[C@]21[C@H](C)CCCCc1cnn[nH]1 | 35.9 |

C10H15N:

| isomer | ΔH relative to the lowest isomer listed (kJ/mol) |
| --- | --- |
| N/C=C/C=C/C=C/C1CCC1 | 0.0 |
| C=CC/C=C/C=C/C=C/CN | 7.9 |
| CC#C/C=C\C=N\C(C)(C)C | 22.0 |
| NC/C=C/C=C/C=C/C1CC1 | 31.6 |
| C#CC/C=C/C=N/C(C)(C)C | 50.5 |